# Reaction enthalpies from bond strengths, computed (isolated molecules, 298.15 K, bond dissociation enthalpies in kJ/mol, machine-learned potential, ±2 kJ/mol)

CP(C)C(Cl)c1ccccc1 + ClCl -> CP(CCl)C(Cl)c1ccccc1 + Cl; broken C-H in CP(C)C(Cl)c1ccccc1 409.5, Cl-Cl in ClCl 242.0; formed C-Cl in CP(CCl)C(Cl)c1ccccc1 335.4, H-Cl in Cl 431.1; ΔH 651.5 - 766.5 = -115.0 kJ/mol

CS(=O)(=O)C(CC(=O)O)c1ccccc1 + CCl -> CC(c1ccccc1)S(C)(=O)=O + O=C(O)CCl; broken C-C in CS(=O)(=O)C(CC(=O)O)c1ccccc1 325.0, C-Cl in CCl 349.7; formed C-C in CC(c1ccccc1)S(C)(=O)=O 342.4, C-Cl in O=C(O)CCl 317.5; ΔH 674.7 - 659.9 = 14.8 kJ/mol

CS(=O)Cc1ccccc1 + F -> Fc1ccccc1 + CS(C)=O; broken C-C in CS(=O)Cc1ccccc1 434.7, F-H in F 570.3; formed C-F in Fc1ccccc1 529.5, C-H in CS(C)=O 424.5; ΔH 1005.0 - 954.0 = 51.0 kJ/mol